**Conformers, computed (isolated molecules, atoms numbered as in the SMILES, hydrogens last, machine-learned potential, ±0.1 kcal/mol)**

**CN[C@@]12CC[C@@H](OC(F)(F)F)[C@@H]1NCC[C@@H]2Oc1ccc[nH]1**

conformer: shape | energy above the lowest (kcal/mol)
1: C1-N2-C3-C4 71°; C5-C6-O7-C8 -95°; C6-O7-C8-F9 -66°; C15-C16-O17-C18 81°; C16-O17-C18-C19 3°; N2 on C3 axial; C4 on C3 equatorial; C6 on C12 axial; O17 on C16 axial | 0.00
2: C1-N2-C3-C4 -167°; C5-C6-O7-C8 -147°; C6-O7-C8-F9 -175°; C15-C16-O17-C18 73°; C16-O17-C18-C19 49°; N2 on C3 equatorial; C4 on C3 axial; C6 on C12 equatorial; O17 on C16 equatorial | 0.96
3: C1-N2-C3-C4 -168°; C5-C6-O7-C8 -93°; C6-O7-C8-F9 -65°; C15-C16-O17-C18 78°; C16-O17-C18-C19 7°; N2 on C3 equatorial; C4 on C3 axial; C6 on C12 equatorial; O17 on C16 equatorial | 0.96
4: C1-N2-C3-C4 72°; C5-C6-O7-C8 -120°; C6-O7-C8-F9 179°; C15-C16-O17-C18 77°; C16-O17-C18-C19 -94°; N2 on C3 axial; C4 on C3 equatorial; C6 on C12 axial; O17 on C16 axial | 1.71
5: C1-N2-C3-C4 67°; C5-C6-O7-C8 -96°; C6-O7-C8-F9 57°; C15-C16-O17-C18 79°; C16-O17-C18-C19 3°; N2 on C3 axial; C4 on C3 equatorial; C6 on C12 axial; O17 on C16 axial | 2.64

**CN[C@@]12CC[C@@H](OC(F)(F)F)[C@@H]1NCC[C@H]2Oc1ccc[nH]1**

1: C1-N2-C3-C4 74°; C5-C6-O7-C8 -149°; C6-O7-C8-F9 -178°; C15-C16-O17-C18 -80°; C16-O17-C18-C19 -4°; N2 on C3 equatorial; C4 on C3 axial; C6 on C12 equatorial; O17 on C16 axial | 0.00
2: C1-N2-C3-C4 -44°; C5-C6-O7-C8 -94°; C6-O7-C8-F9 -65°; C15-C16-O17-C18 -75°; C16-O17-C18-C19 92°; N2 on C3 axial; C4 on C3 equatorial; C6 on C12 axial; O17 on C16 equatorial | 0.49
3: C1-N2-C3-C4 -47°; C5-C6-O7-C8 -96°; C6-O7-C8-F9 56°; C15-C16-O17-C18 -80°; C16-O17-C18-C19 -5° | 0.79
4: C1-N2-C3-C4 -151°; C5-C6-O7-C8 -149°; C6-O7-C8-F9 -57°; C15-C16-O17-C18 -124°; C16-O17-C18-C19 126°; N2 on C3 equatorial; C4 on C3 axial; C6 on C12 equatorial; O17 on C16 axial; hydrogen bond N22-H···N2 2.14 Å | 0.96
5: C1-N2-C3-C4 73°; C5-C6-O7-C8 -151°; C6-O7-C8-F9 -177°; C15-C16-O17-C18 -76°; C16-O17-C18-C19 -6° | 2.96

**CN[C@@]12CC[C@@H](OC(F)(F)F)[C@H]1NCC[C@H]2Oc1ccc[nH]1**

1: C1-N2-C3-C4 47°; C5-C6-O7-C8 -95°; C6-O7-C8-F9 -64°; C15-C16-O17-C18 -152°; C16-O17-C18-C19 12°; N2 on C3 axial; C4 on C3 equatorial; C6 on C12 equatorial; O17 on C16 equatorial; hydrogen bond N2-H···O7 2.13 Å | 0.00
2: C1-N2-C3-C4 81°; C5-C6-O7-C8 -134°; C6-O7-C8-F9 -177°; C15-C16-O17-C18 -79°; C16-O17-C18-C19 -2°; N2 on C3 axial; C4 on C3 equatorial; C6 on C12 equatorial; O17 on C16 equatorial; hydrogen bond N2-H···N13 2.28 Å | 0.36
3: C1-N2-C3-C4 77°; C5-C6-O7-C8 -133°; C6-O7-C8-F9 -178°; C15-C16-O17-C18 -162°; C16-O17-C18-C19 40°; N2 on C3 axial; C4 on C3 equatorial; C6 on C12 equatorial; O17 on C16 equatorial | 0.81
4: C1-N2-C3-C4 73°; C5-C6-O7-C8 -95°; C6-O7-C8-F9 -64°; C15-C16-O17-C18 -163°; C16-O17-C18-C19 39°; N2 on C3 axial; C4 on C3 equatorial; C6 on C12 equatorial; O17 on C16 equatorial | 1.87
5: C1-N2-C3-C4 -22°; C5-C6-O7-C8 -98°; C6-O7-C8-F9 175°; C15-C16-O17-C18 -78°; C16-O17-C18-C19 -5°; N2 on C3 axial; C4 on C3 equatorial; C6 on C12 equatorial; O17 on C16 equatorial | 2.17

**CN[C@@]12CC[C@H](OC)C[C@@H]1C[C@@H](C)C[C@H]2C(=O)OC**

1: C1-N2-C3-C4 -66°; C5-C6-O7-C8 70°; C14-C15-C16-O17 96°; C15-C16-O18-C19 176°; N2 on C3 equatorial; C15 on C3 axial; O7 on C6 equatorial; C11 on C10 equatorial; N2 on C3 axial; C4 on C3 equatorial; C9 on C10 axial; C13 on C12 equatorial; C16 on C15 equatorial; hydrogen bond N2-H···O17 2.12 Å | 0.00
2: C1-N2-C3-C4 -62°; C5-C6-O7-C8 -66°; C14-C15-C16-O17 69°; C15-C16-O18-C19 179°; N2 on C3 equatorial; C15 on C3 axial; O7 on C6 equatorial; C11 on C10 equatorial; N2 on C3 axial; C4 on C3 equatorial; C9 on C10 axial; C13 on C12 equatorial; C16 on C15 equatorial; hydrogen bond N2-H···O17 2.13 Å | 2.13
3: C1-N2-C3-C4 62°; C5-C6-O7-C8 166°; C14-C15-C16-O17 105°; C15-C16-O18-C19 177° | 7.69
4: C1-N2-C3-C4 58°; C5-C6-O7-C8 164°; C14-C15-C16-O17 60°; C15-C16-O18-C19 -180° | 7.78
5: C1-N2-C3-C4 63°; C5-C6-O7-C8 70°; C14-C15-C16-O17 100°; C15-C16-O18-C19 177° | 7.89

**CN[C@@]12CC[C@@H](S)[C@@H]1[C@]1(Br)C[C@@H](CN)[C@H]1[C@H]2CO**

1: C1-N2-C3-C4 -55°; C5-C6-S7-H28 -63°; C11-C12-C13-N14 172°; C12-C13-N14-H35 -180°; C15-C16-C17-O18 -75°; hydrogen bond O18-H···N14 1.92 Å | 0.00
2: C1-N2-C3-C4 -158°; C5-C6-S7-H28 64°; C11-C12-C13-N14 170°; C12-C13-N14-H35 180°; C15-C16-C17-O18 -78°; hydrogen bond O18-H···N14 1.94 Å | 2.31
3: C1-N2-C3-C4 -47°; C5-C6-S7-H28 176°; C11-C12-C13-N14 172°; C12-C13-N14-H35 -180°; C15-C16-C17-O18 -75°; hydrogen bond O18-H···N14 1.91 Å | 2.54
4: C1-N2-C3-C4 -47°; C5-C6-S7-H28 -64°; C11-C12-C13-N14 172°; C12-C13-N14-H35 -180°; C15-C16-C17-O18 -75°; hydrogen bond O18-H···N14 1.90 Å | 2.56
5: C1-N2-C3-C4 67°; C5-C6-S7-H28 178°; C11-C12-C13-N14 -71°; C12-C13-N14-H35 64°; C15-C16-C17-O18 -134° | 6.16

**CN[C@@]12CC[C@@H](S)[C@@H]1[C@]1(Br)C[C@H](CN)[C@H]1[C@H]2CO**

1: C1-N2-C3-C4 -52°; C5-C6-S7-H28 62°; C11-C12-C13-N14 -165°; C12-C13-N14-H35 -65°; C15-C16-C17-O18 -173°; hydrogen bond O18-H···N2 2.08 Å | 0.00
2: C1-N2-C3-C4 58°; C5-C6-S7-H28 63°; C11-C12-C13-N14 -174°; C12-C13-N14-H35 161°; C15-C16-C17-O18 -75°; hydrogen bond O18-H···N14 2.16 Å | 1.98
3: C1-N2-C3-C4 -151°; C5-C6-S7-H28 178°; C11-C12-C13-N14 -58°; C12-C13-N14-H35 159°; C15-C16-C17-O18 -175°; hydrogen bond O18-H···N2 2.02 Å | 2.32
4: C1-N2-C3-C4 -152°; C5-C6-S7-H28 -66°; C11-C12-C13-N14 65°; C12-C13-N14-H35 66°; C15-C16-C17-O18 -175°; hydrogen bond O18-H···N2 2.02 Å | 3.28
5: C1-N2-C3-C4 -46°; C5-C6-S7-H28 63°; C11-C12-C13-N14 -167°; C12-C13-N14-H35 179°; C15-C16-C17-O18 -165°; hydrogen bond N2-H···O18 2.18 Å | 3.52